Heats of reaction (calculated, gas phase, 298.15 K, ±0.02 to 0.05 eV)

{"reaction": "CC(=O)N(C)CO = CC(=O)N(C)C=O + [H][H]", "reaction_enthalpy_ev": 0.343, "delta_g_ev": -0.028}
{"reaction": "CC(=O)N(C)CO + O = CC(=O)O + CNCO", "reaction_enthalpy_ev": 0.253, "delta_g_ev": 0.175}
{"reaction": "CC(=O)N(C)CO + ClCl = CC(=O)N(C)C(O)Cl + Cl", "reaction_enthalpy_ev": -1.423, "delta_g_ev": -1.373}
{"reaction": "CC(=O)N(C)CO + C = CC + CN(C=O)CO", "reaction_enthalpy_ev": 0.323, "delta_g_ev": 0.291}
{"reaction": "O=[N+]([O-])c1cc2ccc(-c3ccccc3)cc2o1 + ClCl = O=[N+]([O-])c1cc2cc(Cl)c(-c3ccccc3)cc2o1 + Cl", "reaction_enthalpy_ev": -1.132, "delta_g_ev": -1.111}
{"reaction": "O=[N+]([O-])c1cc2ccc(-c3ccccc3)cc2o1 + ClCl = O=[N+]([O-])c1cc2ccc(-c3ccccc3)c(Cl)c2o1 + Cl", "reaction_enthalpy_ev": -1.084, "delta_g_ev": -1.058}
{"reaction": "O=[N+]([O-])c1cc2ccc(-c3ccccc3)cc2o1 + O[N+](=O)[O-] = O=[N+]([O-])c1cccc(-c2ccc3cc([N+](=O)[O-])oc3c2)c1 + O", "reaction_enthalpy_ev": -1.295, "delta_g_ev": -1.219}
{"reaction": "O=[N+]([O-])c1cc2ccc(-c3ccccc3)cc2o1 + O[N+](=O)[O-] = O=[N+]([O-])c1cc2cc([N+](=O)[O-])c(-c3ccccc3)cc2o1 + O", "reaction_enthalpy_ev": -1.044, "delta_g_ev": -0.986}